Electron affinities of radicals (computed, isolated molecules, 298.15 K, machine-learned potential, ±0.5 kcal/mol):

radical,anion,electron affinity (kcal/mol)
COCC(O)[CH]C(=O)O,COCC(O)[CH-]C(=O)O,51.2
COCC(O)CC([O])=O,COCC(O)CC(=O)[O-],89.3